**Vibrations of C=Cc1ccc(S(=O)(=O)c2cnsn2)cc1, C10H8N2O2S2 (computed, gas phase, harmonic)**

Harmonic vibrations (cm^-1): 25, 32, 35, 48, 118, 138, 165, 216, 238, 273, 308, 338, 345, 408, 448, 464, 494, 535, 552, 597, 638, 646, 659, 698, 716, 758, 812, 814, 849, 851, 864, 914, 939, 966, 981, 995, 1016, 1034, 1047, 1115, 1131, 1172, 1198, 1209, 1231, 1303, 1319, 1329, 1346, 1364, 1396, 1429, 1465, 1478, 1532, 1611, 1644, 1682, 3156, 3164, 3185, 3199, 3212, 3215, 3248, 3250
Zero-point energy: 4.560 eV
Entropy at 298.15 K (vibrations below 60 cm^-1 counted as 60): 502.3 J/(mol K)
Rotational constants (GHz): 0.787, 0.257, 0.228